# Calculated isomers (isolated molecules, 298.15 K)

## C6H12BrN (±0.18 kcal/mol)

isomer: relative enthalpy (kcal/mol)
N[C@@H]1CC[C@@H](Br)CC1: 0.0
N[C@@H]1CC[C@H](Br)CC1: 0.4

## C11H15NO2 (±0.2 kcal/mol)

CC/C(Cc1ccc(OC)cc1)=N\O: 0.0
CC/C(Cc1ccc(OC)cc1)=N/O: 0.6

## C16H31N3O (±0.3 kcal/mol)

CCO[C@H]1CC[C@H]2[C@H](N(C)C)[C@@H]3N(C(C)C)CNC[C@@]213: 0.0
CCO[C@H]1CC[C@@H]2[C@H](N(C)C)[C@H]3N(C(C)C)CNC[C@]312: 57.2
CCO[C@H]1CC[C@H]2[C@H](N(C)C)[C@@H]3N(C(C)C)CNC[C@]213: 60.9
CCO[C@H]1CC[C@H]2[C@@H](N(C)C)[C@H]3N(C(C)C)CNC[C@@]231: 21.9

## C16H17N (±0.3 kcal/mol)

C/N=C(\CCc1ccccc1)c1ccccc1: 0.0
C/N=C(/CCc1ccccc1)c1ccccc1: 0.8

## C9H8F3NO2 (±0.7 kcal/mol)

C=COCc1cnccc1OC(F)(F)F: 43.7
O=C(O)CNc1ccc(C(F)(F)F)cc1: 0.2
Oc1cc2c(cc1O)N(C(F)(F)F)CC2: 12.0
NC(=O)Cc1cccc(OC(F)(F)F)c1: 0.0
C[C@H](c1ccccc1[N+](=O)[O-])C(F)(F)F: 71.6
O=C(O)[C@H](CC(F)(F)F)c1ccncc1: 0.0

## C15H20N2OS (±0.3 kcal/mol)

O=C(N[C@H]1CC[C@H]2CCC[C@H]2C1)[C@@H]1Cc2scnc21: 0.0
O=C(N[C@H]1CC[C@H]2CCC[C@@H]2C1)[C@@H]1Cc2scnc21: 5.4
O=C(N[C@H]1CC[C@H]2CCC[C@H]2C1)[C@H]1Cc2scnc21: 0.0
O=C(N[C@H]1CC[C@H]2CCC[C@@H]2C1)[C@H]1Cc2scnc21: 5.5

## C10H22N2 (±0.5 kcal/mol)

CN(C)[C@H]1CCC[C@@H](N(C)C)C1: 13.0
CC(C)[C@H]1CCC[C@@H](N(C)C)N1: 0.0
CN(C)[C@@H]1CC[C@@H](N(C)C)CC1: 13.2
CN[C@H]1CCCC[C@H](NC)CC1: 11.3
CN(C)N1CC[C@H](C(C)(C)C)C1: 24.7
CC(C)N1CCN(C(C)C)CC1: 5.6
CC(C)(C)[C@H]1CCCC[C@H]1NN: 10.3
CC(C)N1CCC(N(C)C)CC1: 10.6

## C14H11N7O2S (±1 kcal/mol)

CS(=O)(=O)c1n[nH]c(Nc2cc3ccncc3c3ncncc23)n1: 0.0
CN(c1ccoc1NC(=O)n1cnnc1)c1ccnc2nscc12: 21.4